Computed positions (bohr), a relaxed molecule. Atoms in no particular order

atom x y z
Si1 -2.208 1.408 4.444
H2 0.673 -3.755 -2.436
H3 4.337 -4.473 0.400
H4 -4.949 1.147 3.990
H5 -2.263 -2.181 0.588
C6 3.096 -0.556 -2.796
C7 -1.039 -0.809 -0.359
C8 -0.580 1.554 1.279
H9 1.483 -4.583 2.127
H10 2.149 0.180 -4.469
C11 1.345 -2.221 -1.228
O12 -3.323 -1.060 -4.367
C13 -2.511 0.165 -2.628
H14 -3.584 3.849 -3.687
N15 -2.727 2.755 -2.386
C16 2.723 -3.358 1.027
C17 -1.583 3.747 -0.249
O18 -1.476 5.967 0.255
H19 4.725 -1.646 -3.426
H20 -1.679 3.682 5.953
H21 3.812 1.037 -1.702
H22 3.441 -1.887 2.283
H23 -1.279 -0.868 5.760
H24 1.421 1.903 1.628

Bonds of each atom but hydrogen, with their lengths:
Si1: H4 2.791, C8 3.562, H20 2.780, H23 2.788
C6: H10 2.059, C11 2.880, H19 2.059, H21 2.061
C7: H5 2.068, C8 2.912, C11 2.904, C13 2.875
C8: Si1 3.562, C7 2.912, C17 2.855, H24 2.061
C11: H2 2.065, C6 2.880, C7 2.904, C16 2.877
O12: C13 2.277
C13: C7 2.875, O12 2.277, N15 2.610
N15: C13 2.610, H14 1.904, C17 2.619
C16: H3 2.059, H9 2.061, C11 2.877, H22 2.063
C17: C8 2.855, N15 2.619, O18 2.279
O18: C17 2.279

Double bonds: O12=C13, C17=O18

SMILES: CC(C)[C@@H]1C(=O)NC(=O)[C@H]1[SiH3]

Atoms in the order of the SMILES: C16, C11, C6, C7, C13, O12, N15, C17, O18, C8, Si1